# Heats of reaction (calculated, isolated molecules, 298.15 K, from a machine-learned potential, ±0.03 eV)

| reaction | heat of reaction (eV) |
| --- | --- |
| O=Cc1ccc(O)cc1 + ClCl ⇌ O=Cc1ccc(O)cc1Cl + Cl | -1.178 |
| O=Cc1ccc(O)cc1 + OO ⇌ O=C(O)c1ccc(O)cc1 + O | -3.779 |
| O=Cc1ccc(O)cc1 + [H][H] ⇌ OCc1ccc(O)cc1 | -0.547 |
| O=Cc1ccc(O)cc1 + CN ⇌ CN=Cc1ccc(O)cc1 + O | -0.197 |